Calculated conformers (gas phase, atoms numbered as in the SMILES, hydrogens last, machine-learned potential, ±0.1 kcal/mol)

C[C@H](B(O)O)[C@H]1NC[C@@]2(B(O)O)[C@H]1NC[C@@H]2OC(F)(F)F

conformer,shape,relative energy (kcal/mol)
1,C1-C2-B3-O4 -126°; C2-B3-O4-H26 -6°; C2-B3-O5-H27 -1°; C1-C2-C6-N7 172°; C8-C9-B10-O11 -37°; hydrogen bond O4-H···N7 2.01 Å; hydrogen bond N14-H···O12 2.16 Å,0.00
2,C1-C2-B3-O4 -81°; C2-B3-O4-H26 180°; C2-B3-O5-H27 14°; C1-C2-C6-N7 77°; C8-C9-B10-O11 -46°; hydrogen bond N7-H···O4 2.07 Å; hydrogen bond O12-H···N14 1.85 Å,0.82
3,C1-C2-B3-O4 151°; C2-B3-O4-H26 178°; C2-B3-O5-H27 -177°; C1-C2-C6-N7 169°; C8-C9-B10-O11 -21°; hydrogen bond N7-H···O4 2.24 Å; hydrogen bond N14-H···O12 2.19 Å,3.15
4,C1-C2-B3-O4 144°; C2-B3-O4-H26 176°; C2-B3-O5-H27 -176°; C1-C2-C6-N7 168°; C8-C9-B10-O11 -17°; hydrogen bond N14-H···O12 2.25 Å,4.36
5,C1-C2-B3-O4 -79°; C2-B3-O4-H26 178°; C2-B3-O5-H27 -172°; C1-C2-C6-N7 73°; C8-C9-B10-O11 -40°; hydrogen bond N7-H···O4 2.14 Å; hydrogen bond N14-H···O12 2.19 Å,5.85

C[C@H](B(O)O)c1nc(N(C)C)nc2c(NC(=O)CCl)cnnc12

conformer,shape,relative energy (kcal/mol)
1,C1-C2-B3-O4 -13°; C2-B3-O4-H28 0°; C2-B3-O5-H29 2°; C1-C2-C6-N7 19°; N7-C8-N9-C10 -177°; hydrogen bond O5-H···N22 1.93 Å,0.00
2,C1-C2-B3-O4 -101°; C2-B3-O4-H28 -2°; C2-B3-O5-H29 -177°; C1-C2-C6-N7 91°; N7-C8-N9-C10 8°; hydrogen bond O4-H···N7 1.88 Å,0.28
3,C1-C2-B3-O4 15°; C2-B3-O4-H28 -14°; C2-B3-O5-H29 -179°; C1-C2-C6-N7 -102°; N7-C8-N9-C10 10°,6.11
4,C1-C2-B3-O4 112°; C2-B3-O4-H28 3°; C2-B3-O5-H29 -5°; C1-C2-C6-N7 -117°; N7-C8-N9-C10 177°; hydrogen bond O5-H···N22 1.87 Å,8.97
5,C1-C2-B3-O4 112°; C2-B3-O4-H28 3°; C2-B3-O5-H29 -5°; C1-C2-C6-N7 -116°; N7-C8-N9-C10 176°; hydrogen bond O5-H···N22 1.87 Å,9.37